**Computed isomers (isolated molecules, 298.15 K)**

C8H11F3O (±2 kJ/mol):

| isomer | relative enthalpy (kJ/mol) |
| --- | --- |
| CCCC(=O)/C=C/CC(F)(F)F | 0.0 |
| CCC/C=C/C(=O)CC(F)(F)F | 8.6 |
| O=C(CC1CCC1)CC(F)(F)F | 37.7 |
| C=C[C@H](CC)O/C=C/C(F)(F)F | 98.3 |
| FC(F)(F)/C=C/OCC1CCC1 | 123.7 |
| FC(F)(F)CO/C=C/C1CCC1 | 135.4 |

C12H13N7O2 (±1.3 kJ/mol):

| isomer | relative enthalpy (kJ/mol) |
| --- | --- |
| O/N=C/[C@H]1Cc2ncnc(Cc3cc(NO)ncn3)c2N1 | 0.0 |
| O/N=C\[C@H]1Cc2ncnc(Cc3cc(NO)ncn3)c2N1 | 6.4 |

C4H9NO2 (±0.7 kJ/mol):

| isomer | relative enthalpy (kJ/mol) |
| --- | --- |
| COC/C(C)=N/O | 0.0 |
| COC/C(C)=N\O | 2.0 |